Calculated geometry (gas phase, Å, at the energy minimum)

34
C11H18FNO3
H -2.139 -0.318 -2.348
C 1.335 -1.940 1.334
O -2.018 -1.584 2.479
C -1.066 -0.749 0.131
O -0.537 -0.596 3.715
N -1.045 -0.867 2.641
F -1.779 1.583 1.733
H 0.189 0.642 -3.978
H -0.737 -1.247 -2.861
H 3.406 -1.444 1.083
C -0.448 -0.033 -1.057
H 1.175 -2.265 0.304
C -0.360 -0.260 1.387
H -1.665 1.696 -0.844
H -1.425 1.307 -3.872
H -0.430 2.985 -2.506
H -0.060 3.057 0.482
C 0.094 1.988 0.333
H 2.930 -1.765 2.755
C -0.088 1.979 -2.269
C -0.598 0.920 -3.279
C -1.050 -0.296 -2.432
H 1.004 1.999 -2.258
H 0.701 -2.543 1.989
H 1.169 1.809 0.272
C -0.593 1.479 -0.921
H 0.626 -0.258 -1.094
C -0.438 1.259 1.553
O 0.988 -0.560 1.464
C 2.786 -2.071 1.722
H -1.002 -1.833 0.057
H 0.092 1.529 2.464
H 3.108 -3.105 1.613
H -2.123 -0.497 0.211

Structure: CCO[C@]1([N+](=O)[O-])C[C@H]2CCC[C@@H]2C[C@H]1F

34
C11H18FNO3
F 1.982 -1.600 0.984
H -0.979 -0.525 -1.801
H -3.956 -1.035 -2.043
H -1.875 -0.475 1.085
C 0.797 -0.882 0.880
H -2.816 1.053 -2.138
H -3.343 -2.297 0.432
C -1.326 0.010 -0.911
C -3.638 -0.693 -1.061
H 4.648 2.134 2.012
C -0.322 -1.822 0.472
H -2.980 1.282 -0.402
H 3.905 2.833 0.565
N 1.792 -0.084 -1.288
C 3.704 2.322 1.503
C -2.726 0.553 -1.176
C -1.577 -1.023 0.180
C -0.276 1.008 -0.472
H -0.644 1.567 0.391
C 1.032 0.356 -0.008
H -2.457 -2.530 -1.068
H -0.015 -2.376 -0.413
O 2.704 0.619 -1.674
C 2.995 1.018 1.241
H 0.586 -0.468 1.870
H 3.584 0.378 0.587
O 1.388 -1.090 -1.850
H -0.025 1.739 -1.242
H -0.472 -2.532 1.286
O 1.748 1.352 0.611
C -2.791 -1.779 -0.350
H -4.541 -0.462 -0.498
H 2.799 0.478 2.168
H 3.094 2.969 2.130

Structure: CCO[C@]1([N+](=O)[O-])C[C@@H]2CCC[C@H]2C[C@H]1F

34
C11H18FNO3
H -2.797 -0.228 -0.587
O 2.312 0.359 -1.711
C -2.208 2.372 0.690
H 2.361 -4.220 0.194
C -1.326 3.217 1.643
H -0.981 -1.624 -1.541
C 1.330 -2.900 -1.141
H 0.883 3.127 1.716
N 1.164 -0.041 -1.725
F -1.176 -1.886 0.439
C 2.444 -3.868 -0.832
C 0.890 0.246 0.727
H 0.197 1.988 -0.321
C -0.844 -1.051 -0.628
C 0.648 -0.720 -0.420
H 0.664 -0.307 1.641
H 2.385 -4.726 -1.500
H 0.073 1.922 2.708
O 1.445 -1.823 -0.206
C -1.774 0.152 -0.601
C 0.022 2.463 1.761
H -1.794 3.328 2.620
H 0.356 -3.379 -1.027
H 3.411 -3.389 -0.960
H -3.234 2.274 1.041
H 1.949 0.497 0.732
C -1.480 1.036 0.594
H 1.418 -2.519 -2.162
H -2.244 2.833 -0.300
H -1.667 0.465 1.511
O 0.412 0.013 -2.691
C -0.015 1.456 0.617
H -1.180 4.220 1.247
H -1.642 0.714 -1.527

Structure: CCO[C@]1([N+](=O)[O-])C[C@@H]2CCC[C@H]2C[C@@H]1F

25
C11H8F2N4
C 0.505 0.445 -0.127
C -1.636 -2.344 0.876
H 0.708 -1.480 0.890
N -2.597 -3.021 0.228
H -2.673 -5.465 2.517
N -1.070 -2.690 2.038
C -0.009 -0.820 0.397
C 2.365 1.961 -0.404
H 2.488 0.067 0.597
C -2.964 -4.144 0.817
C 2.065 4.167 -1.559
H -3.733 -4.732 0.333
C 1.848 0.761 0.069
C -2.387 -4.550 2.019
F 1.509 4.500 -2.753
H 3.406 2.206 -0.255
F 3.409 4.112 -1.738
C 0.191 2.531 -1.289
C -0.324 1.337 -0.814
H -0.443 3.219 -1.831
N -1.241 -1.141 0.288
H 1.860 4.983 -0.866
C 1.536 2.844 -1.085
H -1.360 1.075 -0.967
N -1.454 -3.822 2.618

Structure: FC(F)c1ccc(/C=N/c2nccnn2)cc1

25
C11H8F2N4
C -1.685 0.366 -3.502
H 2.393 2.696 3.220
C 1.028 -1.945 1.026
C -0.071 0.550 -1.600
H -0.068 3.231 3.538
H 0.104 1.576 -1.887
F -0.903 1.266 -4.152
N 1.357 -1.418 2.137
H 1.251 -3.005 0.919
C -0.464 -2.112 -0.920
N 2.010 0.753 2.663
C 0.580 0.016 -0.499
C -0.937 -0.242 -2.351
C 1.005 -0.110 2.457
C 0.272 2.256 3.222
C 0.374 -1.318 -0.139
N -0.302 0.130 2.619
H -1.793 -2.191 -2.604
H -2.593 0.886 -3.195
C 1.622 1.957 3.046
N -0.669 1.344 3.011
F -2.042 -0.586 -4.400
H 1.268 0.631 0.064
H -0.602 -3.154 -0.662
C -1.134 -1.576 -2.011

Structure: FC(F)c1ccc(/C=N\c2nccnn2)cc1